**Conformers, computed (gas phase, atoms numbered as in the SMILES, hydrogens last, machine-learned potential, ±0.4 kJ/mol)**

N#CCC/C=C/O:

| conformer | shape | relative energy (kJ/mol) |
| --- | --- | --- |
| 1 | C2-C3-C4-C5 60°; C3-C4-C5-C6 117°; C5-C6-O7-H14 1° | 0.0 |
| 2 | C2-C3-C4-C5 178°; C3-C4-C5-C6 115°; C5-C6-O7-H14 -1° | 1.9 |
| 3 | C2-C3-C4-C5 64°; C3-C4-C5-C6 -112°; C5-C6-O7-H14 -2° | 2.3 |
| 4 | C2-C3-C4-C5 -66°; C3-C4-C5-C6 107°; C5-C6-O7-H14 176° | 4.8 |
| 5 | C2-C3-C4-C5 178°; C3-C4-C5-C6 117°; C5-C6-O7-H14 -178° | 5.6 |

N#CCC/C=C\O:

| conformer | shape | relative energy (kJ/mol) |
| --- | --- | --- |
| 1 | C2-C3-C4-C5 69°; C3-C4-C5-C6 -92°; C5-C6-O7-H14 27° | 0.0 |
| 2 | C2-C3-C4-C5 60°; C3-C4-C5-C6 106°; C5-C6-O7-H14 177° | 1.1 |
| 3 | C2-C3-C4-C5 177°; C3-C4-C5-C6 104°; C5-C6-O7-H14 177° | 2.4 |
| 4 | C2-C3-C4-C5 -62°; C3-C4-C5-C6 112°; C5-C6-O7-H14 -172° | 3.1 |
| 5 | C2-C3-C4-C5 61°; C3-C4-C5-C6 115°; C5-C6-O7-H14 2° | 4.2 |

N#CCC/C=C/[SiH3]:

| conformer | shape | relative energy (kJ/mol) |
| --- | --- | --- |
| 1 | C2-C3-C4-C5 61°; C3-C4-C5-C6 119° | 0.0 |
| 2 | C2-C3-C4-C5 180°; C3-C4-C5-C6 -1° | 0.4 |
| 3 | C2-C3-C4-C5 -179°; C3-C4-C5-C6 -119° | 0.5 |
| 4 | C2-C3-C4-C5 64°; C3-C4-C5-C6 -114° | 0.8 |
| 5 | C2-C3-C4-C5 -67°; C3-C4-C5-C6 -1° | 1.5 |

N#CCC/C=C\[SiH3]:

| conformer | shape | relative energy (kJ/mol) |
| --- | --- | --- |
| 1 | C2-C3-C4-C5 -66°; C3-C4-C5-C6 103° | 0.0 |
| 2 | C2-C3-C4-C5 60°; C3-C4-C5-C6 113° | 0.8 |
| 3 | C2-C3-C4-C5 175°; C3-C4-C5-C6 112° | 1.6 |
| 4 | C2-C3-C4-C5 -180°; C3-C4-C5-C6 0° | 12.4 |

N#CCC/C=C/c1ccc(C(F)(F)F)cc1:

| conformer | shape | relative energy (kJ/mol) |
| --- | --- | --- |
| 1 | C2-C3-C4-C5 60°; C3-C4-C5-C6 119°; C5-C6-C7-C8 -163°; C9-C10-C11-F12 158° | 0.0 |
| 2 | C2-C3-C4-C5 -65°; C3-C4-C5-C6 107°; C5-C6-C7-C8 -22°; C9-C10-C11-F12 26° | 1.4 |
| 3 | C2-C3-C4-C5 178°; C3-C4-C5-C6 116°; C5-C6-C7-C8 -13°; C9-C10-C11-F12 -40° | 1.7 |
| 4 | C2-C3-C4-C5 -67°; C3-C4-C5-C6 1°; C5-C6-C7-C8 -159°; C9-C10-C11-F12 62° | 3.6 |
| 5 | C2-C3-C4-C5 180°; C3-C4-C5-C6 0°; C5-C6-C7-C8 -164°; C9-C10-C11-F12 161° | 3.6 |

N#CCC/C=C\c1ccc(C(F)(F)F)cc1:

| conformer | shape | relative energy (kJ/mol) |
| --- | --- | --- |
| 1 | C2-C3-C4-C5 65°; C3-C4-C5-C6 -123°; C5-C6-C7-C8 54°; C9-C10-C11-F12 48° | 0.0 |
| 2 | C2-C3-C4-C5 61°; C3-C4-C5-C6 133°; C5-C6-C7-C8 -140°; C9-C10-C11-F12 -25° | 1.3 |
| 3 | C2-C3-C4-C5 -62°; C3-C4-C5-C6 -133°; C5-C6-C7-C8 139°; C9-C10-C11-F12 70° | 1.4 |
| 4 | C2-C3-C4-C5 60°; C3-C4-C5-C6 129°; C5-C6-C7-C8 45°; C9-C10-C11-F12 170° | 1.5 |